Calculated geometry (isolated molecules, Å, at the energy minimum)

23
C7H11NO3S
S -0.948 -1.284 -2.035
C -0.382 0.326 -1.395
H 0.418 -1.149 0.606
O 0.913 0.163 -0.918
H -3.703 1.715 2.057
H 3.929 -1.900 1.451
O -1.278 0.721 -0.395
C -1.041 2.048 0.056
O -2.014 3.536 1.623
C 1.035 -1.122 -0.297
H 2.185 -1.858 2.061
H 0.187 -3.043 -0.844
H -1.119 2.758 -0.772
N -2.992 1.501 1.383
H 3.172 -1.196 -0.772
C 2.884 -1.721 1.246
C 2.469 -1.343 0.040
C -2.066 2.440 1.101
H -2.984 0.624 0.897
C 0.494 -2.115 -1.319
H -0.050 2.141 0.499
H 1.234 -2.321 -2.090
H -0.343 1.079 -2.183

Structure: C=C[C@@H]1CS[C@@H](OCC(N)=O)O1

28
C9H13F3OS2
H -0.434 -3.117 0.479
H 2.237 -1.733 0.053
F -2.654 2.396 2.163
H 3.129 1.041 -2.353
H -1.677 -0.540 -2.257
C 1.620 -1.429 0.892
C -0.500 -2.218 -0.131
H -3.132 0.011 -1.421
H -0.326 -0.852 1.506
C 0.203 -1.057 0.572
H 3.159 -1.699 2.306
F -2.920 2.872 0.078
C -2.114 2.273 0.965
H -1.258 1.587 -1.157
H -0.024 -2.424 -1.091
S -2.264 -1.915 -0.371
C -2.120 -0.362 -1.276
H 1.536 -1.121 2.976
S 1.023 0.102 -1.861
F -0.963 2.966 0.951
O -1.940 0.976 0.709
H 2.249 2.077 -1.216
C 2.505 1.049 -1.463
H 3.047 0.590 -0.639
C 0.142 0.231 -0.267
H 0.635 1.032 0.285
C 2.132 -1.415 2.122
C -1.291 0.681 -0.552

Structure: C=C[C@@H]1CSC[C@@H](OC(F)(F)F)[C@@H]1SC